## Conformers, computed (isolated molecules, atoms numbered as in the SMILES, hydrogens last, ±0.4 kJ/mol)

### CC(=O)N[C@@H]1CCCC[C@H]2NCC[C@]21NO

conformer  shape                                                                                                            ΔE (kJ/mol)
1          C1-C2-N4-C5 -179°; C2-N4-C5-C6 -76°; C13-C14-N15-O16 49°; C14-N15-O16-H37 140°; hydrogen bond N4-H···O16 2.03 Å  0.00
2          C1-C2-N4-C5 178°; C2-N4-C5-C6 -74°; C13-C14-N15-O16 64°; C14-N15-O16-H37 -124°; hydrogen bond N4-H···O16 1.96 Å  3.15
3          C1-C2-N4-C5 175°; C2-N4-C5-C6 -84°; C13-C14-N15-O16 -57°; C14-N15-O16-H37 125°                                   6.05
4          C1-C2-N4-C5 180°; C2-N4-C5-C6 -76°; C13-C14-N15-O16 -160°; C14-N15-O16-H37 -121°                                 6.34
5          C1-C2-N4-C5 -178°; C2-N4-C5-C6 42°; C13-C14-N15-O16 49°; C14-N15-O16-H37 97°; hydrogen bond O16-H···O3 1.84 Å    10.14

### CC(=O)N[C@@H]1CCCC[C@@H]2NCCC[C@@H]21

conformer  shape                                                                        ΔE (kJ/mol)
1          C1-C2-N4-C5 -179°; C2-N4-C5-C6 -157°; C9 on C10 axial; C5 on C15 equatorial  0.00
2          C1-C2-N4-C5 -178°; C2-N4-C5-C6 -76°; C9 on C10 axial; C5 on C15 equatorial   2.52
3          C1-C2-N4-C5 -179°; C2-N4-C5-C6 -73°; hydrogen bond N4-H···N11 2.16 Å         3.43
4          C1-C2-N4-C5 174°; C2-N4-C5-C6 -118°                                          7.13
5          C1-C2-N4-C5 172°; C2-N4-C5-C6 -115°                                          7.19